**Electron affinities of radicals (computed, isolated molecules, 298.15 K, from a machine-learned potential, ±0.5 kcal/mol)**

{"radical": "COC(=O)[CH]OC=CSC", "anion": "COC(=O)[CH-]OC=CSC", "electron_affinity_kcal_per_mol": 41.8}
{"radical": "NCc1cc2c(cc1C(N)=O)=N[N]N=2", "anion": "NCc1cc2n[n-]nc2cc1C(N)=O", "electron_affinity_kcal_per_mol": 88.7}
{"radical": "[NH]C(=O)c1cc2n[nH]nc2cc1CN", "anion": "[NH-]C(=O)c1cc2n[nH]nc2cc1CN", "electron_affinity_kcal_per_mol": 78.0}
{"radical": "[CH2]S(=O)(=O)C1CC1C1CC1", "anion": "[CH2-]S(=O)(=O)C1CC1C1CC1", "electron_affinity_kcal_per_mol": 51.5}
{"radical": "CS(=O)(=O)[C]1CC1C1CC1", "anion": "CS(=O)(=O)[C-]1CC1C1CC1", "electron_affinity_kcal_per_mol": 53.0}
{"radical": "C=C(C)C1[CH]C(=O)N1", "anion": "C=C(C)C1[CH-]C(=O)N1", "electron_affinity_kcal_per_mol": 43.7}
{"radical": "C=C(C)C1CC(=O)[N]1", "anion": "C=C(C)C1CC(=O)[N-]1", "electron_affinity_kcal_per_mol": 67.2}
{"radical": "[NH]C(=O)COC(=O)CCl", "anion": "[NH-]C(=O)COC(=O)CCl", "electron_affinity_kcal_per_mol": 77.7}
{"radical": "NC(=O)[CH]OC(=O)CCl", "anion": "NC(=O)[CH-]OC(=O)CCl", "electron_affinity_kcal_per_mol": 46.1}
{"radical": "NC(=O)COC(=O)[CH]Cl", "anion": "NC(=O)COC(=O)[CH-]Cl", "electron_affinity_kcal_per_mol": 58.3}
{"radical": "[CH2]C(=O)NCNC(=O)CC1CC1", "anion": "[CH2-]C(=O)NCNC(=O)CC1CC1", "electron_affinity_kcal_per_mol": 45.8}
{"radical": "CC(=O)[N]CNC(=O)CC1CC1", "anion": "CC(=O)[N-]CNC(=O)CC1CC1", "electron_affinity_kcal_per_mol": 71.6}
{"radical": "CC(=O)NCNC(=O)[CH]C1CC1", "anion": "CC(=O)NCNC(=O)[CH-]C1CC1", "electron_affinity_kcal_per_mol": 39.9}